Proton affinities of N#CC1CCCC1ON=O (computed, gas phase, 298.15 K, ±0.5 kcal/mol)

{"ion_formed": "[NH+]#CC1CCCC1ON=O", "atom": "N", "proton_affinity_kcal_per_mol": 193.2}